# Deprotonation enthalpies (calculated, gas phase, 298.15 K, from a machine-learned potential, ±0.5 kcal/mol)

## CC(=O)OC1CCCCN1

ion formed	atom	deprotonation enthalpy (kcal/mol)
[CH2-]C(=O)OC1CCCCN1	C	368.4

## O=C(c1cnnnc1)C1CCCC1

ion formed	atom	deprotonation enthalpy (kcal/mol)
O=C(c1cnnnc1)[C-]1CCCC1	C	343.7